Relaxed molecules, computed positions (Å). Atoms in the order of the SMILES, hydrogens last

C=C(C)CC(=O)C=[N+]=[N-]

Double bonds: C1=C2, C5=O6, C7=N8, N8=N9

atom x y z
C1 -1.820 -0.464 -0.424
C2 -0.894 0.425 -0.059
C3 -1.044 1.302 1.148
C4 0.380 0.603 -0.849
C5 1.585 0.212 -0.010
O6 2.259 1.041 0.573
C7 1.895 -1.201 0.123
N8 1.178 -2.099 -0.504
N9 0.543 -2.854 -1.055
H10 -1.698 -1.081 -1.304
H11 -2.729 -0.587 0.148
H12 -1.968 1.083 1.677
H13 -1.048 2.352 0.854
H14 -0.205 1.174 1.833
H15 0.338 0.010 -1.765
H16 0.520 1.650 -1.113
H17 2.710 -1.567 0.722

O=C[C@H](/C=C\c1cccs1)[N+](=O)[O-]

Double bonds: O1=C2, C4=C5, N11=O12
Aromatic bonds: C6:C7, C6:S10, C7:C8, C8:C9, C9:S10

atom x y z
O1 -0.520 -2.292 -1.378
C2 0.588 -1.858 -1.549
C3 1.237 -0.892 -0.561
C4 1.148 0.510 -1.074
C5 0.271 1.428 -0.641
C6 -0.773 1.253 0.356
C7 -1.536 0.152 0.671
C8 -2.470 0.407 1.708
C9 -2.412 1.696 2.160
S10 -1.230 2.604 1.329
N11 2.685 -1.274 -0.442
O12 3.349 -1.225 -1.468
O13 3.086 -1.627 0.652
H14 1.191 -2.097 -2.439
H15 0.797 -1.010 0.424
H16 1.856 0.768 -1.849
H17 0.357 2.419 -1.070
H18 -1.465 -0.790 0.146
H19 -3.160 -0.327 2.090
H20 -2.999 2.154 2.937